Bond lengths and angles of ClN1CCN(C2CC2)CC1 (calculated, gas phase, atoms numbered as in the SMILES, hydrogens last)

{"bond": "Cl1-N2", "length_angstrom": 1.745}
{"bond": "N2-C3", "length_angstrom": 1.464}
{"bond": "C3-C4", "length_angstrom": 1.517}
{"bond": "C4-N5", "length_angstrom": 1.455}
{"bond": "N5-C6", "length_angstrom": 1.432}
{"bond": "C6-C7", "length_angstrom": 1.496}
{"bond": "C7-C8", "length_angstrom": 1.508}
{"bond": "N5-C9", "length_angstrom": 1.456}
{"bond": "C9-C10", "length_angstrom": 1.517}
{"bond": "C10-N2", "length_angstrom": 1.464}
{"bond": "C8-C6", "length_angstrom": 1.496}
{"bond": "C3-H11", "length_angstrom": 1.088}
{"bond": "C3-H12", "length_angstrom": 1.096}
{"bond": "C4-H13", "length_angstrom": 1.090}
{"bond": "C4-H14", "length_angstrom": 1.101}
{"bond": "C6-H15", "length_angstrom": 1.090}
{"bond": "C7-H16", "length_angstrom": 1.079}
{"bond": "C7-H17", "length_angstrom": 1.079}
{"bond": "C8-H18", "length_angstrom": 1.079}
{"bond": "C8-H19", "length_angstrom": 1.079}
{"bond": "C9-H20", "length_angstrom": 1.101}
{"bond": "C9-H21", "length_angstrom": 1.090}
{"bond": "C10-H22", "length_angstrom": 1.096}
{"bond": "C10-H23", "length_angstrom": 1.088}

{"angle": "Cl1-N2-C3", "value_degrees": 108.2}
{"angle": "Cl1-N2-C10", "value_degrees": 108.3}
{"angle": "C3-N2-C10", "value_degrees": 109.8}
{"angle": "N2-C3-C4", "value_degrees": 107.9}
{"angle": "C3-C4-N5", "value_degrees": 110.2}
{"angle": "C4-N5-C6", "value_degrees": 111.3}
{"angle": "C4-N5-C9", "value_degrees": 110.1}
{"angle": "C6-N5-C9", "value_degrees": 111.3}
{"angle": "N5-C6-C7", "value_degrees": 117.3}
{"angle": "N5-C6-C8", "value_degrees": 117.3}
{"angle": "C7-C6-C8", "value_degrees": 60.5}
{"angle": "C6-C7-C8", "value_degrees": 59.7}
{"angle": "C7-C8-C6", "value_degrees": 59.8}
{"angle": "N5-C9-C10", "value_degrees": 110.1}